# Bonds broken and formed (computed, gas phase, 298.15 K, bond dissociation enthalpies in kJ/mol, machine-learned potential, ±1.8 kJ/mol)

C=CCSC=C + water (O) → C=CSC(O)C=C + hydrogen ([H][H])
Broken: C-H in C=CCSC=C 344.3, O-H in water (O) 496.4
Formed: C-O in C=CSC(O)C=C 327.3, H-H in hydrogen ([H][H]) 435.4
ΔH = 840.7 - 762.7 = 78.0 kJ/mol